# Isomers (computed, isolated molecules, 298.15 K, from a machine-learned potential, ±1.5 kJ/mol)

## C13H18N4O3S2Si

isomer	ΔH relative to the lowest isomer listed (kJ/mol)
CSc1ccc(/N=N/c2cc(S(N)(=O)=O)c([Si](C)(C)C)cn2)o1	0.0
CSc1ccc(/N=N\c2cc(S(N)(=O)=O)c([Si](C)(C)C)cn2)o1	28.5

## C6H6N2

isomer	ΔH relative to the lowest isomer listed (kJ/mol)
Cc1ccc(C#N)[nH]1	0.0
N#C[C@H]1CC[C@@H]1C#N	97.6
C#Cc1c[nH]c(C)n1	125.3